Reaction enthalpies from bond strengths, calculated (gas phase, 298.15 K, bond dissociation enthalpies in kJ/mol, ±2 kJ/mol)

c1cncc(-c2cccs2)c1 + Cl → Clc1cccnc1 + c1ccsc1: ΔH 51 kJ/mol
  broken: C-C in c1cncc(-c2cccs2)c1 517, Cl-H in Cl 431
  formed: C-Cl in Clc1cccnc1 404, C-H in c1ccsc1 493

CC(=O)C1CCCCC1[N+](=O)[O-] + [H][H] → CC(=O)C1CCCCC1 + O=[NH+][O-]: ΔH -5 kJ/mol
  broken: C-N in CC(=O)C1CCCCC1[N+](=O)[O-] 268, H-H in [H][H] 435
  formed: C-H in CC(=O)C1CCCCC1 414, N-H in O=[NH+][O-] 294

C=COC(C=COC(C)=O)C1CO1 + S → SC1CO1 + C=COCC=COC(C)=O: ΔH 31 kJ/mol
  broken: C-C in C=COC(C=COC(C)=O)C1CO1 329, S-H in S 380
  formed: C-S in SC1CO1 331, C-H in C=COCC=COC(C)=O 347